Bond lengths and angles, computed (gas phase, atoms numbered as in the SMILES, hydrogens last):

CC/C(CC(=O)O)=N/O:

{"bond": "C1-C2", "length_angstrom": 1.528}
{"bond": "C2-C3", "length_angstrom": 1.497}
{"bond": "C3-C4", "length_angstrom": 1.506}
{"bond": "C4-C5", "length_angstrom": 1.525}
{"bond": "C5=O6", "length_angstrom": 1.198}
{"bond": "C5-O7", "length_angstrom": 1.340}
{"bond": "C3=N8", "length_angstrom": 1.278}
{"bond": "N8-O9", "length_angstrom": 1.424}
{"bond": "C1-H10", "length_angstrom": 1.088}
{"bond": "C1-H11", "length_angstrom": 1.089}
{"bond": "C1-H12", "length_angstrom": 1.089}
{"bond": "C2-H13", "length_angstrom": 1.093}
{"bond": "C2-H14", "length_angstrom": 1.088}
{"bond": "C4-H15", "length_angstrom": 1.086}
{"bond": "C4-H16", "length_angstrom": 1.090}
{"bond": "O7-H17", "length_angstrom": 0.972}
{"bond": "O9-H18", "length_angstrom": 0.960}

{"angle": "C1-C2-C3", "value_degrees": 111.8}
{"angle": "C2-C3-C4", "value_degrees": 119.0}
{"angle": "C2-C3-N8", "value_degrees": 116.6}
{"angle": "C4-C3-N8", "value_degrees": 124.4}
{"angle": "C3-C4-C5", "value_degrees": 113.1}
{"angle": "C4-C5-O6", "value_degrees": 123.0}
{"angle": "C4-C5-O7", "value_degrees": 115.4}
{"angle": "O6-C5-O7", "value_degrees": 121.6}
{"angle": "C3-N8-O9", "value_degrees": 111.1}

CC/C(CC(=O)O)=N\O:

{"bond": "C1-C2", "length_angstrom": 1.530}
{"bond": "C2-C3", "length_angstrom": 1.498}
{"bond": "C3-C4", "length_angstrom": 1.497}
{"bond": "C4-C5", "length_angstrom": 1.507}
{"bond": "C5=O6", "length_angstrom": 1.201}
{"bond": "C5-O7", "length_angstrom": 1.349}
{"bond": "C3=N8", "length_angstrom": 1.278}
{"bond": "N8-O9", "length_angstrom": 1.405}
{"bond": "C1-H10", "length_angstrom": 1.088}
{"bond": "C1-H11", "length_angstrom": 1.090}
{"bond": "C1-H12", "length_angstrom": 1.088}
{"bond": "C2-H13", "length_angstrom": 1.088}
{"bond": "C2-H14", "length_angstrom": 1.089}
{"bond": "C4-H15", "length_angstrom": 1.093}
{"bond": "C4-H16", "length_angstrom": 1.089}
{"bond": "O7-H17", "length_angstrom": 0.965}
{"bond": "O9-H18", "length_angstrom": 0.959}

{"angle": "C1-C2-C3", "value_degrees": 110.8}
{"angle": "C2-C3-C4", "value_degrees": 119.9}
{"angle": "C2-C3-N8", "value_degrees": 125.2}
{"angle": "C4-C3-N8", "value_degrees": 114.8}
{"angle": "C3-C4-C5", "value_degrees": 112.7}
{"angle": "C4-C5-O6", "value_degrees": 126.2}
{"angle": "C4-C5-O7", "value_degrees": 110.9}
{"angle": "O6-C5-O7", "value_degrees": 122.9}
{"angle": "C3-N8-O9", "value_degrees": 111.4}

CC/C(C[C@H]1CO1)=N/O:

{"bond": "C1-C2", "length_angstrom": 1.518}
{"bond": "C2-C3", "length_angstrom": 1.499}
{"bond": "C3-C4", "length_angstrom": 1.502}
{"bond": "C4-C5", "length_angstrom": 1.509}
{"bond": "C5-C6", "length_angstrom": 1.458}
{"bond": "C6-O7", "length_angstrom": 1.436}
{"bond": "C3=N8", "length_angstrom": 1.278}
{"bond": "N8-O9", "length_angstrom": 1.412}
{"bond": "O7-C5", "length_angstrom": 1.430}
{"bond": "C1-H10", "length_angstrom": 1.088}
{"bond": "C1-H11", "length_angstrom": 1.089}
{"bond": "C1-H12", "length_angstrom": 1.088}
{"bond": "C2-H13", "length_angstrom": 1.094}
{"bond": "C2-H14", "length_angstrom": 1.092}
{"bond": "C4-H15", "length_angstrom": 1.089}
{"bond": "C4-H16", "length_angstrom": 1.091}
{"bond": "C5-H17", "length_angstrom": 1.085}
{"bond": "C6-H18", "length_angstrom": 1.081}
{"bond": "C6-H19", "length_angstrom": 1.082}
{"bond": "O9-H20", "length_angstrom": 0.959}

{"angle": "C1-C2-C3", "value_degrees": 115.1}
{"angle": "C2-C3-C4", "value_degrees": 118.3}
{"angle": "C2-C3-N8", "value_degrees": 117.8}
{"angle": "C4-C3-N8", "value_degrees": 124.0}
{"angle": "C3-C4-C5", "value_degrees": 113.4}
{"angle": "C4-C5-C6", "value_degrees": 123.3}
{"angle": "C4-C5-O7", "value_degrees": 116.8}
{"angle": "C6-C5-O7", "value_degrees": 59.6}
{"angle": "C5-C6-O7", "value_degrees": 59.2}
{"angle": "C6-O7-C5", "value_degrees": 61.1}
{"angle": "C3-N8-O9", "value_degrees": 111.6}